Reaction enthalpies from bond strengths (computed, isolated molecules, 298.15 K, bond dissociation enthalpies in kcal/mol, from a machine-learned potential, ±0.5 kcal/mol)

CCCCCCCCO + hydrogen peroxide (OO) -> OCCCCCCO + ethanol (CCO); broken C-C in CCCCCCCCO 87.7, O-O in hydrogen peroxide (OO) 50.1; formed C-O in OCCCCCCO 93.9, C-O in ethanol (CCO) 93.9; ΔH 137.8 - 187.8 = -50.0 kcal/mol